## Geometry (calculated, isolated molecules, Å, at the energy minimum)

22
C5H13NO2S
C 0.3711 -1.8091 2.4473
C -0.3200 0.6275 -0.1802
H -1.4828 -0.2299 1.4086
H 2.3904 0.5938 0.7046
O 0.5229 -0.6852 1.6087
C -0.6142 -0.4929 0.7914
N -1.8239 -0.2198 -1.9358
H -2.7649 -0.1347 -2.2929
S 1.1047 0.1316 -1.2345
H 1.2694 -1.8873 3.0523
H 0.2493 -2.7216 1.8578
H -1.2678 1.8301 -1.6703
H -2.3593 1.1540 -0.4596
C 2.3798 0.9863 -0.3092
H -1.2046 -0.2170 -2.7376
H -0.8522 -1.4062 0.2389
H 2.1576 2.0519 -0.3237
C -1.5004 0.9321 -1.0953
H -0.0371 1.5317 0.3626
H -0.4965 -1.6948 3.1034
H 3.3224 0.7922 -0.8146
O 0.9562 0.8673 -2.5220
SMILES: COC[C@H](CN)[S@](C)=O

21
C5H13NOS
N 2.6215 -1.2411 0.7870
H -2.6364 -1.6128 -1.6411
C -0.9276 -0.2116 -0.2570
C 0.4625 -0.0056 0.3131
H 1.0210 2.8458 0.8431
O -0.7990 -0.6561 -1.5902
H -2.6340 0.0662 -2.2240
H 2.7532 -0.6493 1.5977
H -0.7493 2.6507 0.8480
C -2.0574 -0.8634 -2.1888
S 0.3678 0.7991 1.9337
H 0.0958 3.1101 2.3311
H 3.1240 -0.8074 0.0238
H 1.0987 -1.8830 -0.4694
C 0.1630 2.5146 1.4241
C 1.2077 -1.3339 0.4648
H 1.0282 0.6489 -0.3551
H -1.4673 -0.9533 0.3459
H -1.5023 0.7216 -0.2259
H 0.7124 -1.9243 1.2403
H -1.8827 -1.2150 -3.2012
SMILES: COC[C@H](CN)SC

26
C7H15NO3
H -1.0431 0.5522 1.4794
H 2.9348 0.2593 -0.5308
N 2.1535 -0.6531 -2.3139
O 0.4064 0.9212 -0.8159
H -2.8589 -0.8569 1.3900
C -1.2024 2.3038 -1.8059
H 2.6522 -1.4821 -0.4750
H -2.6414 -2.5377 1.9254
H -0.5179 2.5048 -2.6269
C 0.9758 -0.1799 1.2608
H -2.4879 -1.2120 3.0986
H 1.4992 0.7462 1.5072
C 2.2633 -0.5414 -0.8653
O -0.9265 -1.4852 1.7620
C -0.8880 0.9735 -1.1845
H 0.2186 -1.1169 -0.5326
H -0.2873 0.0387 2.9949
H 3.0435 -0.9110 -2.7163
C -2.3027 -1.5150 2.0627
H -2.2265 2.3012 -2.1608
C 0.9007 -0.3190 -0.2480
H -1.0683 3.0894 -1.0645
O -1.6808 0.0833 -1.0210
H 1.9023 0.2442 -2.7060
H 1.5626 -1.0103 1.6584
C -0.3812 -0.1973 1.9280
SMILES: COCC[C@H](CN)OC(C)=O

28
C7H18NOP
H -1.9928 1.9113 -2.1781
H 4.3360 0.8145 -0.6069
C -0.2309 -0.3919 -0.5136
H 1.0561 2.1543 -0.2523
H -0.7057 1.0540 1.0143
N -1.8493 1.2260 -1.4487
C -2.5424 -0.9788 1.1498
H -3.3026 -1.7095 1.4251
H 1.5873 1.8758 1.4090
H -3.0452 -0.0761 0.8062
H -1.9540 -0.7364 2.0346
H 0.1953 -3.3763 0.1594
H -2.6525 0.6093 -1.4863
C 3.5322 1.4479 -0.2423
P -1.5238 -1.6969 -0.2041
C 1.3164 1.3731 0.4721
H -1.2144 -3.6568 1.1798
C 0.1443 0.4433 0.7086
C -0.6319 0.4560 -1.7193
H -0.0364 -2.4138 1.6326
H 3.3070 2.2124 -0.9930
H 0.1661 1.1640 -1.9467
H -0.7301 -0.2045 -2.5873
H 3.8568 1.9489 0.6751
H 0.3952 -0.2170 1.5411
H 0.6484 -0.9689 -0.8163
O 2.4156 0.6257 -0.0053
C -0.5447 -2.8893 0.7927
SMILES: COCC[C@H](CN)P(C)C

32
C11H18N2O
O -1.1950 -1.1935 2.3391
H -1.4197 -0.4848 4.2176
C 2.1859 0.7989 -1.4478
C 2.2500 1.9576 -0.6712
H 3.2303 3.7149 -0.4189
H -2.7245 -1.4999 -1.7718
N 3.3982 2.7569 -0.6782
H -1.7823 -2.5984 0.1758
H 1.0523 -0.9149 -2.0109
C -0.0183 0.2735 -0.5721
C -0.6630 -0.9923 3.6261
C -0.2770 -1.8684 1.5029
H -0.4127 -1.9445 4.1048
C -1.8681 -0.8313 -1.8779
C 0.0597 1.4292 0.2018
C 1.0697 -0.0241 -1.3953
H -1.5503 1.0327 -2.6268
H 0.2396 -0.3743 3.5861
H -3.0252 0.8404 -1.9872
H 0.6649 -1.3078 1.4618
H -0.0610 -2.8616 1.9153
C -0.8786 -1.9873 0.1208
H 1.2072 3.1502 0.7770
C -1.2239 -0.6316 -0.5019
C 1.1723 2.2614 0.1596
H -1.9602 -0.1491 0.1455
H -0.1671 -2.5168 -0.5190
H 3.9261 2.7041 -1.5335
H 3.0175 0.5420 -2.0919
H -1.1615 -1.3383 -2.5393
N -2.3209 0.3798 -2.5497
H -0.7644 1.6770 0.8589
SMILES: COCC[C@H](CN)c1ccc(N)cc1

34
C12H19NO2
H -5.2838 1.8432 -1.6899
H 1.3520 -1.7167 0.2985
H 2.1968 0.9997 2.7626
C 1.5885 -0.7665 -0.1817
H 0.2512 -1.5930 4.2780
C 0.2828 -0.1138 -0.5697
O 1.2473 -0.8287 2.6963
C -0.9467 1.6819 -1.6459
H 1.1772 1.5476 -1.6107
C 2.3729 0.0894 0.8163
H 2.6586 1.0377 0.3524
N 1.7502 -1.9956 -2.2954
H 3.2944 -0.4313 1.0862
H -3.0715 -0.5501 -0.2180
O -3.2809 1.7650 -1.6503
C 0.2508 1.0799 -1.3016
H -0.9310 -1.5916 0.3765
C 2.4480 -1.0758 -1.4028
C -4.5188 1.1920 -1.2810
H 2.3188 -2.2057 -3.1042
H -0.4648 -0.1077 3.6108
H -4.6238 1.1440 -0.1956
C -2.1575 1.1021 -1.2609
H 1.0163 -0.0196 4.5898
C -0.9317 -0.6722 -0.1946
H 0.9005 -1.5637 -2.6368
H -0.9706 2.6016 -2.2131
H 0.6841 0.9574 1.8382
H 2.7403 -0.1330 -1.8850
H -4.6316 0.1902 -1.6993
H 3.3665 -1.5605 -1.0677
C -2.1515 -0.0801 -0.5296
C 1.5939 0.3924 2.0764
C 0.4729 -0.6186 3.8518
SMILES: COCC[C@H](CN)c1ccc(OC)cc1